Isomers (calculated, isolated molecules, 298.15 K, ±0.011 eV)

C12H9F3O2:

| isomer | relative enthalpy (eV) |
| --- | --- |
| C=C(/C=C/c1ccc(C(F)(F)F)cc1)C(=O)O | 0.000 |
| C=C(/C=C\c1ccc(C(F)(F)F)cc1)C(=O)O | 0.156 |

C8H14F3NO2:

| isomer | relative enthalpy (eV) |
| --- | --- |
| CO[C@]1(N)CC[C@H](OC(F)(F)F)CC1 | 0.000 |
| CO[C@]1(N)CC[C@@H](OC(F)(F)F)CC1 | 0.002 |